# Electron affinities of radicals (calculated, isolated molecules, 298.15 K, ±1.9 kJ/mol)

radical: anion | electron affinity (kJ/mol)
- CC(C)CC(C)(C)[NH]: CC(C)CC(C)(C)[NH-] | 87.8
- CC(C)CC(C)(C)[O]: CC(C)CC(C)(C)[O-] | 195.1
- CC(C)CC(C)(C)[S]: CC(C)CC(C)(C)[S-] | 213.3